**Electron affinities of radicals (calculated, gas phase, 298.15 K, ±2 kJ/mol)**

| radical | anion | electron affinity (kJ/mol) |
| --- | --- | --- |
| CP(C)N(CC[O])C(=O)C1CNCC(CO)(C(N)=O)C1 | CP(C)N(CC[O-])C(=O)C1CNCC(CO)(C(N)=O)C1 | 264 |
| CP(C)N(CCO)C(=O)[C]1CNCC(CO)(C(N)=O)C1 | CP(C)N(CCO)C(=O)[C-]1CNCC(CO)(C(N)=O)C1 | 226 |
| CP(C)N(CCO)C(=O)C1CNCC(C[O])(C(N)=O)C1 | CP(C)N(CCO)C(=O)C1CNCC(C[O-])(C(N)=O)C1 | 313 |
| CP(C)N(CCO)C(=O)C1CNCC(CO)(C([NH])=O)C1 | CP(C)N(CCO)C(=O)C1CNCC(CO)(C([NH-])=O)C1 | 307 |
| CP(C)N([NH])c1cccnc1 | CP(C)N([NH-])c1cccnc1 | 112 |
| CP(C)N([O])c1cnno1 | CP(C)N([O-])c1cnno1 | 208 |
| CP(C)N(C1=C[N]N=C1)c1cc(NO)cnn1 | CP(C)N(c1cn[n-]c1)c1cc(NO)cnn1 | 290 |
| CP(C)N(c1cn[nH]c1)c1cc([N]O)cnn1 | CP(C)N(c1cn[nH]c1)c1cc([N-]O)cnn1 | 231 |
| CP(C)N(c1cn[nH]c1)c1cc(N[O])cnn1 | CP(C)N(c1cn[nH]c1)c1cc(N[O-])cnn1 | 190 |
| CP(C)[N]CC1CCNC1NN | CP(C)[N-]CC1CCNC1NN | 161 |
| CP(C)NCC1CC[N]C1NN | CP(C)NCC1CC[N-]C1NN | 122 |
| CP(C)NCC1CCNC1[N]N | CP(C)NCC1CCNC1[N-]N | 63 |
| CP(C)NCC1CCNC1N[NH] | CP(C)NCC1CCNC1N[NH-] | 48 |
| CP(C)[N]c1ncco1 | CP(C)[N-]c1ncco1 | 212 |